Calculated tautomers (gas phase, 298.15 K, ±1.4 to 4 kJ/mol)

tautomer A                             tautomer B                             ΔH (A to B) (kJ/mol)  ΔG (A to B) (kJ/mol)  B at equilibrium (%)
C=CCCC(C=C)C=O                         C=CCCC(C=C)=CO                         13                    16                    <1
O=C(OCc1ccccc1)C(O)Br                  O=C(Br)C(O)OCc1ccccc1                  47                    46                    <1
O=C(OCc1ccccc1)C(O)Br                  OC(Br)=C(O)OCc1ccccc1                  125                   124                   <1
Oc1cc(F)n[nH]1                         Oc1cc(F)[nH]n1                         -1                    -1                    56
Oc1cc(F)n[nH]1                         OC1=NN=C(F)C1                          43                    44                    <1
Oc1cc(F)n[nH]1                         O=C1CC(F)=NN1                          -13                   -15                   >99
Oc1cc(F)n[nH]1                         O=c1cc(F)[nH][nH]1                     16                    18                    <1
COC(O)(n1cnnn1)C1(CC(=O)n2ccnn2)CCCN1  COC(O)(n1cnnn1)C1(C=C(O)n2ccnn2)CCCN1  62                    61                    <1
CC(C)(C)c1cc(S)cc(C(=O)O)c1            CC(C)(C)C1=CC(=S)CC(C(=O)O)=C1         95                    95                    <1
CSC1CCN(C(N)=O)C(=O)C1                 CSC1C=C(O)N(C(N)=O)CC1                 82                    84                    <1
CSC1CCN(C(N)=O)C(=O)C1                 CSC1CCN(C(=N)O)C(=O)C1                 59                    62                    <1
CSC1CCN(C(N)=O)C(=O)C1                 CSC1C=C(O)N(C(=N)O)CC1                 147                   148                   <1
CC(=O)Nc1cc(Cc2ccccc2)no1              C=C(O)N=C1CC(=Cc2ccccc2)NO1            193                   196                   <1
CC(=O)Nc1cc(Cc2ccccc2)no1              C=C(O)Nc1cc(Cc2ccccc2)no1              98                    100                   <1
CC(=O)Nc1cc(Cc2ccccc2)no1              CC(=O)N=c1cc(Cc2ccccc2)[nH]o1          81                    83                    <1
CC(=O)Nc1cc(Cc2ccccc2)no1              C=C(O)NC1=CC(=Cc2ccccc2)NO1            198                   200                   <1